Isomers, computed (isolated molecules, 298.15 K)

C11H10N2O2 (±0.7 kcal/mol):

| isomer | ΔH relative to the lowest isomer listed (kcal/mol) |
| --- | --- |
| CC(=O)CNC(=O)c1cccc(C#N)c1 | 0.0 |
| C#Cc1cccc(C(=O)NCC(N)=O)c1 | 19.5 |
| C#CCNC(=O)c1cccc(C(N)=O)c1 | 24.2 |

C13H19FN4O5 (±0.3 kcal/mol):

| isomer | ΔH relative to the lowest isomer listed (kcal/mol) |
| --- | --- |
| CC(=O)[C@@H]1[C@@H](C(=O)O)[C@H](N)[C@@H](/N=N/[C@@]2(C=O)CCNC2)O[C@H]1F | 0.0 |
| CC(=O)[C@@H]1[C@@H](C(=O)O)[C@@H](N)[C@@H](/N=N/[C@]2(C=O)CCNC2)O[C@H]1F | 3.4 |

C8H15NO2 (±0.2 kcal/mol):

| isomer | ΔH relative to the lowest isomer listed (kcal/mol) |
| --- | --- |
| CC(=O)O[C@@H]1CCC[C@@H](C)N1 | 0.0 |
| CC(=O)O[C@@H]1CCC[C@H](C)N1 | 2.7 |

C12H14O3 (±0.2 kcal/mol):

| isomer | ΔH relative to the lowest isomer listed (kcal/mol) |
| --- | --- |
| CC(=O)O/C=C/OCCc1ccccc1 | 0.0 |
| CC(=O)O/C=C\OCCc1ccccc1 | 0.5 |

C5H7F2NO2S (±0.5 kcal/mol):

| isomer | ΔH relative to the lowest isomer listed (kcal/mol) |
| --- | --- |
| NC(=O)CC(=O)SCC(F)F | 0.0 |
| O=C(O)CC(F)(F)[C@@]1(S)CN1 | 27.6 |
| CS(=O)(=O)/C=C/C=N/C(F)F | 49.8 |
| O=[N+]([O-])C(F)(F)[C@@H]1CCSC1 | 79.1 |

C9H20BN3O3 (±0.3 kcal/mol):

| isomer | ΔH relative to the lowest isomer listed (kcal/mol) |
| --- | --- |
| C[C@@H]1[C@@H](N(C)C)[C@H](C(N)=O)NC[C@@H]1B(O)O | 0.0 |
| C[C@@H]1[C@@H](N(C)C)[C@H](C(N)=O)NC[C@H]1B(O)O | 4.3 |
| C[C@@H]1[C@@H](N(C)C)[C@@H](C(N)=O)NC[C@H]1B(O)O | 4.5 |
| C[C@@H]1[C@H](N(C)C)[C@@H](C(N)=O)NC[C@@H]1B(O)O | 7.8 |

C7H14BNO4S (±0.2 kcal/mol):

| isomer | ΔH relative to the lowest isomer listed (kcal/mol) |
| --- | --- |
| CO[C@@H]1CCC[C@]1(S)/C(=N/O)B(O)O | 0.0 |
| CO[C@@H]1CCC[C@]1(S)/C(=N\O)B(O)O | 0.7 |
| CO[C@@H]1CCC[C@@]1(S)/C(=N/O)B(O)O | 1.2 |
| CO[C@@H]1CCC[C@@]1(S)/C(=N\O)B(O)O | 3.1 |

C10H8O3 (±0.2 kcal/mol):

| isomer | ΔH relative to the lowest isomer listed (kcal/mol) |
| --- | --- |
| C#C[C@@H](O)/C=C/C(=O)c1ccco1 | 0.0 |
| C#C[C@@H](O)/C=C\C(=O)c1ccco1 | 0.0 |